# Conformers, computed (isolated molecules, atoms numbered as in the SMILES, hydrogens last, ±0.1 kcal/mol)

## NCN1CC[C@@H](Cc2ccccc2)CC1=O

conformer  shape                                                                      ΔE (kcal/mol)
1          H17-N1-C2-N3 -57°; N1-C2-N3-C4 91°; C5-C6-C7-C8 -178°; C6-C7-C8-C9 71°     0.00
2          H17-N1-C2-N3 165°; N1-C2-N3-C4 -82°; C5-C6-C7-C8 -57°; C6-C7-C8-C9 -64°    0.13
3          H17-N1-C2-N3 57°; N1-C2-N3-C4 -107°; C5-C6-C7-C8 -177°; C6-C7-C8-C9 -102°  0.20
4          H17-N1-C2-N3 77°; N1-C2-N3-C4 80°; C5-C6-C7-C8 -178°; C6-C7-C8-C9 -103°    0.42
5          H17-N1-C2-N3 -57°; N1-C2-N3-C4 125°; C5-C6-C7-C8 59°; C6-C7-C8-C9 73°      1.77

## NCN1CC[C@@H](O)CC1=O

conformer  shape                                                   ΔE (kcal/mol)
1          H11-N1-C2-N3 -62°; N1-C2-N3-C4 -87°; C5-C6-O7-H20 176°  0.00
2          H11-N1-C2-N3 -57°; N1-C2-N3-C4 120°; C5-C6-O7-H20 175°  0.49
3          H11-N1-C2-N3 -58°; N1-C2-N3-C4 90°; C5-C6-O7-H20 176°   0.78
4          H11-N1-C2-N3 78°; N1-C2-N3-C4 79°; C5-C6-O7-H20 -65°    1.35
5          H11-N1-C2-N3 -62°; N1-C2-N3-C4 -113°; C5-C6-O7-H20 69°  1.58